**Bond dissociation enthalpies, computed (isolated molecules, 298.15 K, ±0.02 eV)**

CN(C)CCc1cccc(CO)c1

bond,radicals formed,bond dissociation enthalpy (eV)
C-N,methyl radical ([CH3]) + C[N]CCc1cccc(CO)c1,3.379
C-N,C[N]C + [CH2]Cc1cccc(CO)c1,3.453
C-C,[CH2]N(C)C + [CH2]c1cccc(CO)c1,2.997
C-C,[CH2]CN(C)C + OCc1c[c]ccc1,4.440
C-C,CN(C)CCc1c[c]ccc1 + [CH2]O,4.293
C-O,[CH2]c1cccc(CCN(C)C)c1 + hydroxyl radical ([OH]),3.527
C-H,[CH2]N(C)CCc1cccc(CO)c1 + hydrogen atom ([H]),4.020
C-H,CN(C)[CH]Cc1cccc(CO)c1 + hydrogen atom ([H]),3.982
C-H,CN(C)C[CH]c1cccc(CO)c1 + hydrogen atom ([H]),3.805
C-H,CN(C)CCc1[c]ccc(CO)c1 + hydrogen atom ([H]),4.893
C-H,CN(C)CCc1c[c]cc(CO)c1 + hydrogen atom ([H]),4.879
C-H,CN(C)CCc1cc[c]c(CO)c1 + hydrogen atom ([H]),4.897
C-H,CN(C)CCc1cccc([CH]O)c1 + hydrogen atom ([H]),3.612
O-H,CN(C)CCc1cccc(C[O])c1 + hydrogen atom ([H]),4.554
C-H,CN(C)CCc1[c]c(CO)ccc1 + hydrogen atom ([H]),4.911

COCc1ncns1

bond,radicals formed,bond dissociation enthalpy (eV)
C-O,methyl radical ([CH3]) + [O]Cc1ncns1,3.675
C-O,methoxy radical (C[O]) + [CH2]c1ncns1,3.192
C-C,[CH2]OC + [c]1ncns1,4.407
C-H,[CH2]OCc1ncns1 + hydrogen atom ([H]),4.218
C-H,CO[CH]c1ncns1 + hydrogen atom ([H]),3.589
C-H,COCc1n[c]ns1 + hydrogen atom ([H]),4.922

FC(F)(F)CC=CCS

bond,radicals formed,bond dissociation enthalpy (eV)
C-F,fluorine atom ([F]) + F[C](F)CC=CCS,5.547
C-C,F[C](F)F + [CH2]C=CCS,3.733
C-C,[CH2]C(F)(F)F + [CH]=CCS,4.523
C-C,[CH]=CCC(F)(F)F + [CH2]S,4.155
C-S,[CH2]C=CCC(F)(F)F + sulfanyl radical ([SH]),2.628
C-H,FC(F)(F)[CH]C=CCS + hydrogen atom ([H]),3.867
C-H,FC(F)(F)C[C]=CCS + hydrogen atom ([H]),4.791
C-H,FC(F)(F)CC=[C]CS + hydrogen atom ([H]),4.705
C-H,FC(F)(F)CC=C[CH]S + hydrogen atom ([H]),3.574
S-H,FC(F)(F)CC=CC[S] + hydrogen atom ([H]),3.805

Sc1ccnc(Oc2ccccc2)n1

bond,radicals formed,bond dissociation enthalpy (eV)
C-S,sulfanyl radical ([SH]) + [c]1ccnc(Oc2ccccc2)n1,3.716
C-O,Sc1ccn[c]n1 + phenoxy radical ([O]c1ccccc1),3.653
C-O,[O]c1nccc(S)n1 + phenyl radical ([c]1ccccc1),4.043
S-H,[S]c1ccnc(Oc2ccccc2)n1 + hydrogen atom ([H]),3.866
C-H,Sc1[c]cnc(Oc2ccccc2)n1 + hydrogen atom ([H]),5.043
C-H,Sc1c[c]nc(Oc2ccccc2)n1 + hydrogen atom ([H]),4.656
C-H,Sc1ccnc(Oc2[c]cccc2)n1 + hydrogen atom ([H]),4.939
C-H,Sc1ccnc(Oc2c[c]ccc2)n1 + hydrogen atom ([H]),4.895
C-H,Sc1ccnc(Oc2cc[c]cc2)n1 + hydrogen atom ([H]),4.915